## Acidities (calculated, gas phase, 298.15 K, ±0.5 kcal/mol)

### C=CC1CN(S)CCO1

| ion formed | atom | deprotonation enthalpy (kcal/mol) |
| --- | --- | --- |
| C=CC1CN([S-])CCO1 | S | 349.0 |

### C=CN1CCOC(C(C)=O)C1

| ion formed | atom | deprotonation enthalpy (kcal/mol) |
| --- | --- | --- |
| C=CN1CCOC(C([CH2-])=O)C1 | C | 361.3 |
| C=CN1CCO[C-](C(C)=O)C1 | C | 362.2 |